## Bond dissociation enthalpies, computed (gas phase, 298.15 K, from a machine-learned potential, ±2 kJ/mol)

### NCC1CCC(O)C1

bond	radicals formed	bond dissociation enthalpy (kJ/mol)
C-N	[NH2] (amino radical) + [CH2]C1CCC(O)C1	369.6
C-C	[CH2]N + OC1C[CH]CC1	343.3
C-O	NCC1C[CH]CC1 + [OH] (hydroxyl radical)	401.6
N-H	[NH]CC1CCC(O)C1 + [H] (hydrogen atom)	414.6
C-H	N[CH]C1CCC(O)C1 + [H] (hydrogen atom)	395.7
C-H	NC[C]1CCC(O)C1 + [H] (hydrogen atom)	408.7
C-H	NCC1[CH]CC(O)C1 + [H] (hydrogen atom)	402.4
C-H	NCC1C[CH]C(O)C1 + [H] (hydrogen atom)	408.5
C-H	NCC1CC[C](O)C1 + [H] (hydrogen atom)	405.6
O-H	NCC1CCC([O])C1 + [H] (hydrogen atom)	449.2
C-H	NCC1[CH]C(O)CC1 + [H] (hydrogen atom)	412.5

### NCC1CCCC1 (aminomethylcyclopentane)

bond	radicals formed	bond dissociation enthalpy (kJ/mol)
C-N	[NH2] (amino radical) + [CH2]C1CCCC1	356.9
C-C	[CH2]N + [CH]1CCCC1	328.8
N-H	[NH]CC1CCCC1 + [H] (hydrogen atom)	416.2
C-H	N[CH]C1CCCC1 + [H] (hydrogen atom)	385.5
C-H	NC[C]1CCCC1 + [H] (hydrogen atom)	398.7
C-H	NCC1[CH]CCC1 + [H] (hydrogen atom)	403.5
C-H	NCC1C[CH]CC1 + [H] (hydrogen atom)	402.1

### O=C(O)C1CCC(F)C1

bond	radicals formed	bond dissociation enthalpy (kJ/mol)
C-O	O=[C]C1CCC(F)C1 + [OH] (hydroxyl radical)	457.5
C-C	O=[C]O + FC1C[CH]CC1	376.8
C-F	O=C(O)C1C[CH]CC1 + [F] (fluorine atom)	474.7
O-H	[O]C(=O)C1CCC(F)C1 + [H] (hydrogen atom)	458.5
C-H	O=C(O)[C]1CCC(F)C1 + [H] (hydrogen atom)	374.6
C-H	O=C(O)C1[CH]CC(F)C1 + [H] (hydrogen atom)	408.9
C-H	O=C(O)C1C[CH]C(F)C1 + [H] (hydrogen atom)	414.7
C-H	O=C(O)C1CC[C](F)C1 + [H] (hydrogen atom)	418.0
C-H	O=C(O)C1[CH]C(F)CC1 + [H] (hydrogen atom)	417.8

### O=C(O)C1CCC(O)C1

bond	radicals formed	bond dissociation enthalpy (kJ/mol)
C-O	O=[C]C1CCC(O)C1 + [OH] (hydroxyl radical)	462.5
C-C	O=[C]O + OC1C[CH]CC1	383.0
C-O	O=C(O)C1C[CH]CC1 + [OH] (hydroxyl radical)	398.4
O-H	[O]C(=O)C1CCC(O)C1 + [H] (hydrogen atom)	459.4
C-H	O=C(O)[C]1CCC(O)C1 + [H] (hydrogen atom)	378.4
C-H	O=C(O)C1[CH]CC(O)C1 + [H] (hydrogen atom)	405.6
C-H	O=C(O)C1C[CH]C(O)C1 + [H] (hydrogen atom)	409.1
C-H	O=C(O)C1CC[C](O)C1 + [H] (hydrogen atom)	402.2
O-H	[O]C1CCC(C(=O)O)C1 + [H] (hydrogen atom)	446.2
C-H	O=C(O)C1[CH]C(O)CC1 + [H] (hydrogen atom)	417.2

### O=C(O)C1CCC(S)C1

bond	radicals formed	bond dissociation enthalpy (kJ/mol)
C-O	O=[C]C1CCC(S)C1 + [OH] (hydroxyl radical)	458.3
C-C	O=[C]O + SC1C[CH]CC1	374.8
C-S	O=C(O)C1C[CH]CC1 + [SH] (sulfanyl radical)	302.0
O-H	[O]C(=O)C1CCC(S)C1 + [H] (hydrogen atom)	458.5
C-H	O=C(O)[C]1CCC(S)C1 + [H] (hydrogen atom)	372.1
C-H	O=C(O)C1[CH]CC(S)C1 + [H] (hydrogen atom)	405.6
C-H	O=C(O)C1C[CH]C(S)C1 + [H] (hydrogen atom)	402.1
C-H	O=C(O)C1CC[C](S)C1 + [H] (hydrogen atom)	382.9
S-H	O=C(O)C1CCC([S])C1 + [H] (hydrogen atom)	366.5
C-H	O=C(O)C1[CH]C(S)CC1 + [H] (hydrogen atom)	404.7

### O=C(O)C1CCCC1 (carboxycyclopentane)

bond	radicals formed	bond dissociation enthalpy (kJ/mol)
C-O	O=[C]C1CCCC1 + [OH] (hydroxyl radical)	456.3
C-C	O=[C]O + [CH]1CCCC1	374.6
O-H	[O]C(=O)C1CCCC1 + [H] (hydrogen atom)	456.1
C-H	O=C(O)[C]1CCCC1 + [H] (hydrogen atom)	369.5
C-H	O=C(O)C1[CH]CCC1 + [H] (hydrogen atom)	406.0
C-H	O=C(O)C1C[CH]CC1 + [H] (hydrogen atom)	405.1

### O=CC1CCC(C=O)C1

bond	radicals formed	bond dissociation enthalpy (kJ/mol)
C-C	[CH]=O (formyl radical) + O=CC1C[CH]CC1	339.6
C-H	O=[C]C1CCC(C=O)C1 + [H] (hydrogen atom)	374.3
C-H	O=C[C]1CCC(C=O)C1 + [H] (hydrogen atom)	361.9
C-H	O=CC1[CH]CC(C=O)C1 + [H] (hydrogen atom)	408.7
C-H	O=CC1[CH]C(C=O)CC1 + [H] (hydrogen atom)	407.7

### O=CC1CCC(S)C1

bond	radicals formed	bond dissociation enthalpy (kJ/mol)
C-C	[CH]=O (formyl radical) + SC1C[CH]CC1	337.4
C-S	O=CC1C[CH]CC1 + [SH] (sulfanyl radical)	302.3
C-H	O=[C]C1CCC(S)C1 + [H] (hydrogen atom)	375.8
C-H	O=C[C]1CCC(S)C1 + [H] (hydrogen atom)	361.4
C-H	O=CC1[CH]CC(S)C1 + [H] (hydrogen atom)	404.9
C-H	O=CC1C[CH]C(S)C1 + [H] (hydrogen atom)	404.7
C-H	O=CC1CC[C](S)C1 + [H] (hydrogen atom)	382.8
S-H	O=CC1CCC([S])C1 + [H] (hydrogen atom)	365.7
C-H	O=CC1[CH]C(S)CC1 + [H] (hydrogen atom)	401.9